## Bond strengths of c1nnnc2c1NC1CCC21, calculated (gas phase, 298.15 K, ±2 kJ/mol)

bond: radicals formed, bond dissociation enthalpy (kJ/mol)
C-H: [c]1nnnc2c1NC1CCC21 + hydrogen atom ([H]), 447.5
N-H: c1nnnc2c1[N]C1CCC21 + hydrogen atom ([H]), 373.3
C-H: c1nnnc2c1N[C]1CCC12 + hydrogen atom ([H]), 409.4
C-H: [CH]1CC2c3nnncc3NC12 + hydrogen atom ([H]), 419.3
C-H: [CH]1CC2Nc3cnnnc3C12 + hydrogen atom ([H]), 420.5
C-H: c1nnnc2c1NC1CC[C]21 + hydrogen atom ([H]), 401.4